Computed positions (Å), displacements from the relaxed shape (Å), forces (eV/Å, ±0.009) and work on the way back, half of force times distance (eV), distorted molecules. Atoms in the order of the SMILES, hydrogens last

# CCC[SiH2]CC(C)=O

22
positions, displacements, forces, work
C -1.277 0.604 3.246 -0.024 -0.044 -0.038 -0.036 1.316 1.848 0.064
C -0.032 0.149 2.478 0.039 -0.043 0.039 -2.019 3.441 -2.142 0.155
C -0.256 0.630 0.948 -0.042 0.036 -0.021 2.702 -0.766 1.301 0.084
Si 1.168 -0.080 -0.084 -0.035 -0.105 0.012 0.641 2.349 -0.081 0.135
C 0.923 0.510 -1.909 -0.012 0.014 -0.004 0.091 -1.078 0.253 0.009
C -0.290 -0.133 -2.468 0.001 0.050 -0.025 -2.132 -0.580 0.018 0.016
C -0.087 -1.497 -3.152 -0.009 -0.004 0.006 1.256 0.448 -0.371 0.008
O -1.433 0.331 -2.310 -0.033 0.049 -0.032 1.920 -0.616 -0.324 0.042
H -2.250 0.223 2.857 -0.069 0.012 -0.057 0.944 -0.242 0.378 0.045
H -1.104 0.361 4.352 0.031 0.003 0.024 -0.764 0.114 -1.379 0.028
H -1.433 1.738 3.231 -0.075 0.006 -0.013 0.557 -1.375 -0.139 0.024
H 0.025 -0.877 2.516 -0.005 0.017 0.003 0.346 -2.355 0.039 0.021
H 0.876 0.605 2.856 0.024 -0.007 0.009 0.052 -0.002 0.178 -0.001
H -0.294 1.727 0.848 0.008 0.046 -0.040 0.023 -0.466 0.150 0.014
H -1.111 0.200 0.523 0.030 0.011 -0.032 -1.621 -0.441 -0.292 0.022
H 2.482 0.567 0.412 0.004 -0.060 0.057 -0.782 -0.510 -0.353 -0.004
H 1.362 -1.516 -0.031 0.022 -0.068 -0.016 -0.192 -0.530 0.031 -0.016
H 0.774 1.564 -1.954 -0.020 -0.013 -0.006 0.097 0.858 0.243 0.007
H 1.782 0.211 -2.501 -0.043 -0.010 -0.029 0.250 0.086 -0.021 0.006
H 0.493 -1.356 -4.104 0.051 -0.047 -0.005 -0.582 0.078 0.705 0.018
H -1.035 -1.971 -3.397 -0.002 -0.002 -0.040 0.153 -0.043 0.292 0.006
H 0.611 -2.121 -2.536 0.056 0.030 0.027 -0.906 0.313 -0.334 0.025

Sum of the work: 0.707 eV. Energy above the relaxed shape: 0.712 eV

# CC(C)c1ccc(CO)[nH]1

23
positions, displacements, forces, work
C 0.417 1.776 -1.889 0.099 0.042 0.114 -6.552 0.152 -4.645 0.586
C -0.529 1.530 -0.805 0.146 0.017 0.057 -6.940 0.412 -1.296 0.540
C -0.574 2.498 0.307 -0.142 -0.015 0.039 8.772 2.388 -3.352 0.706
C -0.654 0.125 -0.417 -0.009 0.022 -0.052 4.256 0.559 2.185 0.070
C -1.508 -0.823 -0.274 0.116 0.038 0.064 -4.933 -5.713 -0.104 0.398
C -1.158 -2.203 0.292 -0.086 -0.178 0.021 10.827 15.460 -2.040 1.863
C 0.197 -1.810 0.575 -0.037 -0.070 -0.015 -0.964 -0.424 0.380 -0.030
C 1.300 -2.652 1.163 0.008 -0.087 -0.064 2.331 14.877 -1.685 0.584
O 1.926 -2.077 2.400 0.052 -0.149 0.036 -3.150 1.469 0.908 0.175
N 0.434 -0.457 0.202 -0.047 -0.008 0.009 2.902 -1.668 1.228 0.056
H 1.312 1.640 -1.620 -0.032 0.043 0.037 7.066 -1.075 1.738 0.104
H 0.087 1.068 -2.715 -0.054 0.036 0.101 1.008 0.374 0.963 -0.028
H 0.288 2.712 -2.435 0.056 -0.036 -0.042 0.092 0.433 0.720 0.020
H -1.632 1.744 -1.230 0.052 0.071 0.018 1.995 -0.687 0.081 -0.028
H -0.509 3.550 -0.195 0.000 0.013 -0.096 -0.538 -1.669 1.486 0.082
H -1.131 2.353 1.091 0.019 -0.025 0.017 -3.636 -0.646 3.747 -0.005
H 0.579 2.314 0.728 0.010 -0.076 0.042 -2.421 1.091 -0.299 0.060
H -2.424 -0.871 -0.686 0.202 -0.132 0.027 -3.253 0.795 -1.432 0.400
H -1.675 -2.920 0.415 -0.111 0.046 -0.029 -6.496 -9.382 1.508 -0.123
H 2.037 -2.731 0.527 -0.090 0.006 -0.021 3.837 -0.817 -3.119 0.142
H 0.986 -3.359 1.518 0.118 0.178 0.029 -6.215 -14.203 5.346 1.553
H 1.079 -1.791 2.969 -0.080 -0.086 0.006 2.954 -0.918 -1.786 0.084
H 1.268 0.051 0.557 -0.073 0.016 0.182 -0.942 -0.807 -0.535 0.021

Sum of the work: 7.230 eV. Energy above the relaxed shape: 6.799 eV

# C[Si](C)(C)N[C@H](S)C(=O)O

23
positions, displacements, forces, work
C 1.813 0.960 0.749 0.016 0.010 0.010 -0.397 -1.790 -1.231 0.018
Si -0.055 0.887 0.791 0.008 0.013 -0.014 0.147 0.398 -0.171 -0.004
C -0.668 0.797 2.515 0.036 0.019 -0.034 -1.519 -1.162 1.460 0.063
C -0.766 2.413 -0.042 0.004 0.026 -0.014 -0.799 -0.577 0.370 0.012
N -0.547 -0.582 0.040 -0.018 0.026 0.009 0.879 -0.547 -0.959 0.019
C 0.139 -1.184 -1.090 0.018 0.009 -0.008 -1.967 -0.284 0.572 0.021
S -0.217 -0.235 -2.638 0.025 0.015 0.011 -0.486 0.443 0.509 0.000
C -0.398 -2.604 -1.289 -0.028 0.001 0.012 0.816 -1.080 -0.744 0.016
O -1.402 -3.101 -0.854 -0.010 -0.052 -0.002 0.297 0.685 -0.012 0.019
O 0.481 -3.324 -2.086 0.012 -0.016 -0.005 -0.405 1.070 0.583 0.012
H 2.148 1.054 -0.313 -0.006 0.021 -0.024 -0.013 -0.184 0.864 0.012
H 2.154 1.789 1.286 -0.003 -0.039 0.009 0.549 1.444 0.753 0.026
H 2.252 0.061 1.240 -0.002 -0.009 0.047 -0.233 0.506 -0.562 0.015
H -1.803 0.665 2.555 -0.017 0.034 -0.006 1.336 0.081 -0.235 0.009
H -0.256 -0.084 3.100 -0.009 -0.034 0.008 -0.320 1.027 -0.731 0.019
H -0.502 1.701 3.098 -0.009 0.000 0.007 0.247 0.079 -0.019 0.001
H -0.428 2.483 -1.066 -0.003 0.021 -0.007 0.120 0.163 -0.239 -0.002
H -1.880 2.357 -0.055 -0.020 0.004 -0.013 0.725 0.033 0.008 0.007
H -0.490 3.300 0.518 -0.019 0.003 0.020 0.088 0.248 -0.041 0.001
H -1.453 -0.994 0.185 -0.001 0.001 0.017 -0.135 -0.028 0.011 0.000
H 1.194 -1.240 -0.963 -0.009 -0.043 0.002 0.797 0.084 0.187 0.005
H 0.576 -0.903 -3.440 -0.010 0.032 0.009 0.516 -0.449 -0.466 0.012
H 0.099 -4.191 -2.240 0.036 -0.018 -0.029 -0.240 -0.160 0.088 0.004

Sum of the work: 0.287 eV. Energy above the relaxed shape: 0.290 eV